Conformers, computed (gas phase, atoms numbered as in the SMILES, hydrogens last, machine-learned potential, ±0.4 kJ/mol)

**C#CC[C@H]1CC[C@@H](C2CCC2)C1=O**

{"conformer": "1", "shape": "C2-C3-C4-C5 -54°; C6-C7-C8-C9 -177°", "delta_e_kj_per_mol": 0.00}
{"conformer": "2", "shape": "C2-C3-C4-C5 64°; C6-C7-C8-C9 -176°", "delta_e_kj_per_mol": 1.88}
{"conformer": "3", "shape": "C2-C3-C4-C5 -55°; C6-C7-C8-C9 -76°", "delta_e_kj_per_mol": 3.30}
{"conformer": "4", "shape": "C2-C3-C4-C5 64°; C6-C7-C8-C9 -65°", "delta_e_kj_per_mol": 3.49}
{"conformer": "5", "shape": "C2-C3-C4-C5 64°; C6-C7-C8-C9 71°", "delta_e_kj_per_mol": 4.05}

**C1NC[C@]23CC[C@H]2CC[C@@H]3O1**

{"conformer": "1", "shape": "C5 on C4 equatorial; C7 on C4 axial; C9 on C10 equatorial", "delta_e_kj_per_mol": 0.00}
{"conformer": "2", "shape": "differs in other angles", "delta_e_kj_per_mol": 7.99}
{"conformer": "3", "shape": "differs in other angles", "delta_e_kj_per_mol": 19.53}
{"conformer": "4", "shape": "differs in other angles", "delta_e_kj_per_mol": 25.96}
{"conformer": "5", "shape": "differs in other angles", "delta_e_kj_per_mol": 31.71}